**Geometry (calculated, isolated molecules, Å, at the energy minimum)**

**C=CCCC(=C)O, C6H10O**

Rotational constants (GHz): 6.880, 1.183, 1.082

17
C=CCCC(=C)O C6H10O
C 2.8926 -0.1426 -1.0518
C 1.9344 0.6388 -0.5562
C 0.4701 0.3591 -0.6685
C -0.1726 0.1586 0.7092
C -1.6463 -0.0576 0.6214
C -2.2807 -1.1768 0.9740
O -2.2781 1.0443 0.1148
H 2.6505 -1.0484 -1.5928
H 3.9383 0.1019 -0.9340
H 2.2134 1.5379 -0.0155
H 0.3090 -0.5319 -1.2777
H -0.0309 1.1913 -1.1659
H 0.2834 -0.6941 1.2095
H 0.0132 1.0433 1.3230
H -1.7231 -2.0104 1.3681
H -3.3537 -1.2760 0.8809
H -3.2194 0.8627 0.0615

**C=CCC/C(O)=C/C(=O)O, C7H10O3**

Rotational constants (GHz): 2.250, 0.736, 0.692

20
C=CCC/C(O)=C/C(=O)O C7H10O3
C -2.5695 0.6437 -0.1458
C -1.9553 0.1519 0.9285
C -1.3694 -1.2229 1.0056
C 0.1606 -1.1878 1.1390
C 0.8005 -0.5706 -0.0589
O 0.5473 -1.2294 -1.1864
C 1.5501 0.5580 -0.0122
C 2.1077 1.1012 -1.2256
O 1.9698 0.6146 -2.3427
O 2.8179 2.2264 -1.0461
H -2.9592 1.6510 -0.1610
H -2.6930 0.0458 -1.0393
H -1.8345 0.7807 1.8050
H -1.6373 -1.7897 0.1148
H -1.7729 -1.7529 1.8700
H 0.4549 -0.6299 2.0270
H 0.5377 -2.2071 1.2381
H 0.9950 -0.7357 -1.9106
H 1.7214 1.0635 0.9223
H 3.1280 2.4891 -1.9216